**Computed conformers (isolated molecules, atoms numbered as in the SMILES, hydrogens last, machine-learned potential, ±0.004 eV)**

COC(=O)c1cc2c(cc1O)N[C@@H](C)N(CCO)[C@H]2S(N)(=O)=O

conformer: shape, energy above the lowest (eV)
1: C1-O2-C3-O4 -1°; O2-C3-C5-C6 -2°; C9-C10-O11-H29 -180°; C13-N15-C16-C17 152°; N15-C16-C17-O18 73°; hydrogen bond O11-H···O4 1.73 Å; hydrogen bond O18-H···O23 1.90 Å, 0.000
2: C1-O2-C3-O4 -1°; O2-C3-C5-C6 -2°; C9-C10-O11-H29 179°; C13-N15-C16-C17 99°; N15-C16-C17-O18 171°; hydrogen bond O11-H···O4 1.73 Å, 0.093
3: C1-O2-C3-O4 -1°; O2-C3-C5-C6 -1°; C9-C10-O11-H29 179°; C13-N15-C16-C17 -63°; N15-C16-C17-O18 74°; hydrogen bond O11-H···O4 1.73 Å, 0.123
4: C1-O2-C3-O4 1°; O2-C3-C5-C6 0°; C9-C10-O11-H29 179°; C13-N15-C16-C17 -58°; N15-C16-C17-O18 -53°; hydrogen bond O11-H···O4 1.74 Å, 0.194
5: C1-O2-C3-O4 -1°; O2-C3-C5-C6 -1°; C9-C10-O11-H29 -180°; C13-N15-C16-C17 78°; N15-C16-C17-O18 58°; hydrogen bond O11-H···O4 1.73 Å; hydrogen bond O18-H···N15 2.29 Å, 0.230

CC(=O)N[C@@H]1COC(=O)C1

1: C1-C2-N4-C5 178°; C2-N4-C5-C6 -73°, 0.000
2: C1-C2-N4-C5 -176°; C2-N4-C5-C6 -68°, 0.046
3: C1-C2-N4-C5 176°; C2-N4-C5-C6 64°, 0.064
4: C1-C2-N4-C5 -174°; C2-N4-C5-C6 -162°, 0.075

Nc1ccc(/C=C\C=C\CCl)cc1

1: H14-N1-C2-C3 26°; C4-C5-C6-C7 142°; C6-C7-C8-C9 175°; C8-C9-C10-Cl11 -116°, 0.000
2: H14-N1-C2-C3 -27°; C4-C5-C6-C7 35°; C6-C7-C8-C9 40°; C8-C9-C10-Cl11 110°, 0.148
3: H14-N1-C2-C3 156°; C4-C5-C6-C7 34°; C6-C7-C8-C9 39°; C8-C9-C10-Cl11 110°, 0.150
4: H14-N1-C2-C3 26°; C4-C5-C6-C7 140°; C6-C7-C8-C9 -39°; C8-C9-C10-Cl11 119°, 0.175